# Loss of hydrogen chloride by substituent (calculated, gas phase, 298.15 K, from a machine-learned potential, ±3 kJ/mol)

{"substituent": "methoxycarbonyl", "molecule": "C=CCCCC(Cl)C(=O)OC", "product": "C=CCCC=CC(=O)OC + Cl", "reaction_enthalpy_kj_per_mol": 40.7}
{"substituent": "4-cyanophenyl", "molecule": "C=CCCCC(Cl)c1ccc(C#N)cc1", "product": "C=CCCC=Cc1ccc(C#N)cc1 + Cl", "reaction_enthalpy_kj_per_mol": 50.1}
{"substituent": "carbamoyl", "molecule": "C=CCCCC(Cl)C(N)=O", "product": "C=CCCC=CC(N)=O + Cl", "reaction_enthalpy_kj_per_mol": 55.6}
{"substituent": "dihydroxyboryl", "molecule": "C=CCCCC(Cl)B(O)O", "product": "C=CCCC=CB(O)O + Cl", "reaction_enthalpy_kj_per_mol": 56.4}
{"substituent": "H", "molecule": "C=CCCCCCl", "product": "C=CCCC=C + Cl", "reaction_enthalpy_kj_per_mol": 62.8}
{"substituent": "fluoro", "molecule": "C=CCCCC(F)Cl", "product": "C=CCCC=CF + Cl", "reaction_enthalpy_kj_per_mol": 68.2}